Length of the C-C bond by substituent (computed, gas phase)

| substituent | molecule | length of the C-C bond (Å) |
| --- | --- | --- |
| H | CC(=S)Oc1ccccc1 | 1.496 |
| methylthio | CSCC(=S)Oc1ccccc1 | 1.497 |
| carbamoyl | NC(=O)CC(=S)Oc1ccccc1 | 1.501 |
| aminomethyl | NCCC(=S)Oc1ccccc1 | 1.502 |
| methoxymethyl | COCCC(=S)Oc1ccccc1 | 1.504 |
| 2-thienyl | S=C(Cc1cccs1)Oc1ccccc1 | 1.508 |